Bonds broken and formed (computed, isolated molecules, 298.15 K, bond dissociation enthalpies in kJ/mol, from a machine-learned potential, ±3 kJ/mol)

CS(=O)(=O)c1ccc2nc([N+](=O)[O-])[nH]c2c1 + water (O) -> CS(=O)(=O)O + O=[N+]([O-])c1nc2ccccc2[nH]1
Broken: S-C in CS(=O)(=O)c1ccc2nc([N+](=O)[O-])[nH]c2c1 346.3, O-H in water (O) 496.4
Formed: S-O in CS(=O)(=O)O 378.3, C-H in O=[N+]([O-])c1nc2ccccc2[nH]1 474.2
ΔH = 842.7 - 852.5 = -9.8 kJ/mol